## Computed conformers (gas phase, atoms numbered as in the SMILES, hydrogens last, machine-learned potential, ±0.4 kJ/mol)

### C[C@H]1C[C@H](C(F)F)C[C@@H](C(F)F)[C@@H]1C(=O)O

conformer,shape,relative energy (kJ/mol)
1,C3-C4-C5-F6 -61°; C8-C9-C10-F11 -57°; C9-C13-C14-O15 -44°; C13-C14-O16-H30 178°; C1 on C2 equatorial; C5 on C4 axial; C10 on C9 equatorial; C14 on C13 equatorial,0.0
2,C3-C4-C5-F6 58°; C8-C9-C10-F11 -61°; C9-C13-C14-O15 121°; C13-C14-O16-H30 -179°; C1 on C2 equatorial; C5 on C4 axial; C10 on C9 equatorial; C14 on C13 equatorial,1.2
3,C3-C4-C5-F6 174°; C8-C9-C10-F11 -175°; C9-C13-C14-O15 -64°; C13-C14-O16-H30 -179°; C1 on C2 equatorial; C5 on C4 axial; C10 on C9 equatorial; C14 on C13 equatorial,5.8
4,C3-C4-C5-F6 177°; C8-C9-C10-F11 -69°; C9-C13-C14-O15 -9°; C13-C14-O16-H30 -180°; C1 on C2 axial; C5 on C4 equatorial; C10 on C9 axial; C14 on C13 axial,9.6
5,C3-C4-C5-F6 55°; C8-C9-C10-F11 59°; C9-C13-C14-O15 -46°; C13-C14-O16-H30 179°,11.5

### Nc1ccc(/C=C\OCCCO)cc1

conformer,shape,relative energy (kJ/mol)
1,H15-N1-C2-C3 156°; C4-C5-C6-C7 -18°; C6-C7-O8-C9 -174°; C7-O8-C9-C10 178°; O8-C9-C10-C11 -61°,0.0
2,H15-N1-C2-C3 -156°; C4-C5-C6-C7 10°; C6-C7-O8-C9 -175°; C7-O8-C9-C10 -177°; O8-C9-C10-C11 62°,0.2
3,H15-N1-C2-C3 27°; C4-C5-C6-C7 -161°; C6-C7-O8-C9 148°; C7-O8-C9-C10 -69°; O8-C9-C10-C11 -44°,3.3
4,H15-N1-C2-C3 27°; C4-C5-C6-C7 163°; C6-C7-O8-C9 -150°; C7-O8-C9-C10 69°; O8-C9-C10-C11 45°,3.5